Electron affinities of radicals, computed (gas phase, 298.15 K, machine-learned potential, ±2 kJ/mol)

radical,anion,electron affinity (kJ/mol)
C[N+](C)([O-])CCc1ccc([NH])cc1,C[N+](C)([O-])CCc1ccc([NH-])cc1,185